Effects of one substituent (calculated, isolated molecules, 298.15 K, ±2 kJ/mol)

Addition of methanol to the carbonyl group with CO:

substituent: molecule | product | reaction enthalpy (kJ/mol)
dimethylamino: CN(C)CC(=O)c1ccc(C(F)(F)F)cc1 | COC(O)(CN(C)C)c1ccc(C(F)(F)F)cc1 | -51.6
acetoxy: CC(=O)OCC(=O)c1ccc(C(F)(F)F)cc1 | COC(O)(COC(C)=O)c1ccc(C(F)(F)F)cc1 | -48.2
2-furyl: O=C(Cc1ccco1)c1ccc(C(F)(F)F)cc1 | COC(O)(Cc1ccco1)c1ccc(C(F)(F)F)cc1 | -44.0
trifluoromethyl: O=C(CC(F)(F)F)c1ccc(C(F)(F)F)cc1 | COC(O)(CC(F)(F)F)c1ccc(C(F)(F)F)cc1 | -42.7
carboxymethyl: O=C(O)CCC(=O)c1ccc(C(F)(F)F)cc1 | COC(O)(CCC(=O)O)c1ccc(C(F)(F)F)cc1 | -41.3

Bond dissociation enthalpy:

substituent: molecule | product | bond dissociation enthalpy (kJ/mol)
methoxy: COCCC(C)C=[N+]=[N-] | [CH2]OC + [CH2]C(C)C=[N+]=[N-] | 366.3
chloro: CC(C=[N+]=[N-])CCCl | [CH2]C(C)C=[N+]=[N-] + [CH2]Cl | 374.9
tert-butyl: CC(C=[N+]=[N-])CCC(C)(C)C | [CH2]C(C)C=[N+]=[N-] + [CH2]C(C)(C)C | 375.9
trifluoromethyl: CC(C=[N+]=[N-])CCC(F)(F)F | [CH2]C(C)C=[N+]=[N-] + [CH2]C(F)(F)F | 391.0
methylsulfonyl: CC(C=[N+]=[N-])CCS(C)(=O)=O | [CH2]C(C)C=[N+]=[N-] + [CH2]S(C)(=O)=O | 393.6

substituent: molecule | product | bond dissociation enthalpy (kJ/mol)
ethyl: CCC1CCN([N+](=O)[O-])C(=O)C1 | CC[C]1CCN([N+](=O)[O-])C(=O)C1 + [H] | 409.3
bromo: O=C1CC(Br)CCN1[N+](=O)[O-] | O=C1C[C](Br)CCN1[N+](=O)[O-] + [H] | 409.8
isopropyl: CC(C)C1CCN([N+](=O)[O-])C(=O)C1 | CC(C)[C]1CCN([N+](=O)[O-])C(=O)C1 + [H] | 410.1
methylsulfonyl: CS(=O)(=O)C1CCN([N+](=O)[O-])C(=O)C1 | CS(=O)(=O)[C]1CCN([N+](=O)[O-])C(=O)C1 + [H] | 412.8
fluoro: O=C1CC(F)CCN1[N+](=O)[O-] | O=C1C[C](F)CCN1[N+](=O)[O-] + [H] | 417.2